Calculated bonds broken and formed (gas phase, 298.15 K, bond dissociation enthalpies in kJ/mol, ±2 kJ/mol)

COC(=O)C(C#N)CCO + C -> COC(=O)C(C)CCO + C#N
Broken: C-C in COC(=O)C(C#N)CCO 459.5, C-H in C 438.0
Formed: C-C in COC(=O)C(C)CCO 346.5, C-H in C#N 528.3
ΔH = 897.5 - 874.8 = 22.7 kJ/mol